## Calculated bonds broken and formed (gas phase, 298.15 K, bond dissociation enthalpies in kJ/mol, from a machine-learned potential, ±2 kJ/mol)

CP(C)c1cncnn1 + chlorine, ClCl -> CP(C)c1cnc(Cl)nn1 + hydrogen chloride, Cl; broken C-H in CP(C)c1cncnn1 460.2, Cl-Cl in chlorine, ClCl 242.0; formed C-Cl in CP(C)c1cnc(Cl)nn1 390.5, H-Cl in hydrogen chloride, Cl 431.1; ΔH 702.2 - 821.6 = -119.4 kJ/mol